## Calculated deprotonation enthalpies (isolated molecules, 298.15 K, machine-learned potential, ±0.6 kcal/mol)

### Nc1cccc(NC(=O)CCO)c1

ion formed: atom; deprotonation enthalpy (kcal/mol)
Nc1cccc([N-]C(=O)CCO)c1: N; 342.2
[NH-]c1cccc(NC(=O)CCO)c1: N; 356.7
Nc1cccc(NC(=O)[CH-]CO)c1: C; 360.9

### Nc1cccc(NC(=O)CCl)c1

Nc1cccc([N-]C(=O)CCl)c1: N; 345.5
Nc1cccc(NC(=O)[CH-]Cl)c1: C; 359.6
[NH-]c1cccc(NC(=O)CCl)c1: N; 361.3

### Nc1cccc(NC(=O)CO)c1

Nc1cccc([N-]C(=O)CO)c1: N; 340.9
Nc1cccc(NC(=O)C[O-])c1: O; 352.0
[NH-]c1cccc(NC(=O)CO)c1: N; 356.6
Nc1cccc(NC(=O)[CH-]O)c1: C; 366.3

### O=C(CBr)Nc1cccc(C(F)(F)F)c1

O=C(CBr)[N-]c1cccc(C(F)(F)F)c1: N; 335.2
O=C([CH-]Br)Nc1cccc(C(F)(F)F)c1: C; 351.7

### O=C(CBr)Nc1cccc(CO)c1

O=C(CBr)[N-]c1cccc(CO)c1: N; 339.8
O=C([CH-]Br)Nc1cccc(CO)c1: C; 355.1
O=C(CBr)Nc1cccc(C[O-])c1: O; 363.5

### O=C(CBr)Nc1cccc(Cc2ccccc2)c1

O=C(CBr)[N-]c1cccc(Cc2ccccc2)c1: N; 341.1
O=C([CH-]Br)Nc1cccc(Cc2ccccc2)c1: C; 356.5

### O=C(CBr)Nc1cccc(F)c1

O=C(CBr)[N-]c1cccc(F)c1: N; 338.8
O=C([CH-]Br)Nc1cccc(F)c1: C; 354.4

### O=C(CBr)Nc1cccc(S)c1

O=C(CBr)Nc1cccc([S-])c1: S; 334.6
O=C(CBr)[N-]c1cccc(S)c1: N; 338.9
O=C([CH-]Br)Nc1cccc(S)c1: C; 354.6

### O=C(CBr)Nc1cccc([N+](=O)[O-])c1

O=C(CBr)[N-]c1cccc([N+](=O)[O-])c1: N; 332.1
O=C([CH-]Br)Nc1cccc([N+](=O)[O-])c1: C; 349.0

### O=C(CBr)Nc1ccccc1

O=C(CBr)[N-]c1ccccc1: N; 343.1
O=C([CH-]Br)Nc1ccccc1: C; 357.8

### O=C(CC(F)(F)F)Nc1cccc(C(F)(F)F)c1

O=C(CC(F)(F)F)[N-]c1cccc(C(F)(F)F)c1: N; 332.4
O=C([CH-]C(F)(F)F)Nc1cccc(C(F)(F)F)c1: C; 342.8

### O=C(CC(F)(F)F)Nc1cccc(C2CC2)c1

O=C(CC(F)(F)F)[N-]c1cccc(C2CC2)c1: N; 338.4
O=C([CH-]C(F)(F)F)Nc1cccc(C2CC2)c1: C; 348.2